## Reaction energies, computed (isolated molecules, 298.15 K, ±3 kJ/mol)

| reaction | type | heat of reaction (kJ/mol) | Gibbs energy of reaction (kJ/mol) |
| --- | --- | --- | --- |
| FC1CCNCC1Cl + Cl → FC1CCNCC1 + ClCl | reverse of the chlorination of a saturated carbon | 127 | 124 |
| FC1CCNC(Cl)C1 + Cl → FC1CCNCC1 + ClCl | reverse of the chlorination of a saturated carbon | 130 | 129 |
| C#CC(C)CC + CCN → C#CC(C)CCCN + C | reverse of the exchange of groups with methane | -11 | -3 |
| C#CC(C)(Cl)CCCN + Cl → C#CC(C)CCCN + ClCl | reverse of the chlorination of a saturated carbon | 124 | 120 |
| C#CC(C)CC(Cl)CN + Cl → C#CC(C)CCCN + ClCl | reverse of the chlorination of a saturated carbon | 137 | 133 |
| C#C + CC(C)CCCN → C#CC(C)CCCN + C | reverse of the exchange of groups with methane | -31 | -30 |
| C=CC(C)CCCN → C#CC(C)CCCN + [H][H] | reverse of the hydrogenation of the C#C bond to C=C | 166 | 128 |
| CP(CCl)c1cc[nH]n1 + Cl → CP(C)c1cc[nH]n1 + ClCl | reverse of the chlorination of a saturated carbon | 112 | 109 |
| CP(C)c1n[nH]cc1[N+](=O)[O-] + O → CP(C)c1cc[nH]n1 + O[N+](=O)[O-] | reverse of the nitration of the aromatic ring with nitric acid | 119 | 111 |
| CP(C)c1cc([N+](=O)[O-])[nH]n1 + O → CP(C)c1cc[nH]n1 + O[N+](=O)[O-] | reverse of the nitration of the aromatic ring with nitric acid | 110 | 104 |
| CP(C)c1n[nH]cc1Cl + Cl → CP(C)c1cc[nH]n1 + ClCl | reverse of the chlorination of the aromatic ring | 110 | 108 |
| CP(C)c1cc(Cl)[nH]n1 + Cl → CP(C)c1cc[nH]n1 + ClCl | reverse of the chlorination of the aromatic ring | 109 | 107 |
| O=CN1CCC(S)(Cl)OC1 + Cl → O=CN1CCC(S)OC1 + ClCl | reverse of the chlorination of a saturated carbon | 126 | 123 |
| O=C(O)N1CCC(S)OC1 + O → O=CN1CCC(S)OC1 + OO | reverse of the oxidation of the C(=O)-H group with hydrogen peroxide | 338 | 333 |
| O=CN1COC(S)C(Cl)C1 + Cl → O=CN1CCC(S)OC1 + ClCl | reverse of the chlorination of a saturated carbon | 113 | 112 |
| CC(C)C1CC=CCC1N → CC(C)C=CN + C=CC=C | reverse of the Diels-Alder reaction with 1,3-butadiene | 147 | 83 |
| CC(C)CC(N)Cl → CC(C)C=CN + Cl | reverse of the addition of hydrogen chloride to the C=C bond | 70 | 23 |
| CC + CCC=CN → CC(C)C=CN + C | reverse of the exchange of groups with methane | -18 | -14 |
| CC(C)CC(N)O → CC(C)C=CN + O | reverse of the addition of water to the C=C bond | 48 | 0 |
| CC(C)CCN → CC(C)C=CN + [H][H] | reverse of the hydrogenation of the C=C bond | 99 | 62 |
| CC(C)C(Br)CN → CC(C)C=CN + Br | reverse of the addition of hydrogen bromide to the C=C bond | 59 | 12 |
| CC(C)(Cl)C=CN + Cl → CC(C)C=CN + ClCl | reverse of the chlorination of a saturated carbon | 139 | 134 |
| CC(C)CC(N)Br → CC(C)C=CN + Br | reverse of the addition of hydrogen bromide to the C=C bond | 71 | 25 |
| CC(=NO)C1CC(C)CN1 + O → CC(=O)C1CC(C)CN1 + NO | reverse of the oxime formation | 42 | 33 |
| CC1CNC(C(C)O)C1 → CC(=O)C1CC(C)CN1 + [H][H] | reverse of the hydrogenation of the C=O bond | 67 | 25 |
| CC + CC1CNC(C=O)C1 → CC(=O)C1CC(C)CN1 + C | reverse of the exchange of groups with methane | -42 | -40 |
| CC(=O)C1CC(CCl)CN1 + Cl → CC(=O)C1CC(C)CN1 + ClCl | reverse of the chlorination of a saturated carbon | 119 | 116 |
| CC(=O)C1NCC(C)C1Cl + Cl → CC(=O)C1CC(C)CN1 + ClCl | reverse of the chlorination of a saturated carbon | 129 | 125 |
| CN=C(C)C1CC(C)CN1 + O → CC(=O)C1CC(C)CN1 + CN | reverse of the imine formation with methylamine | 2 | -3 |
| COC(C)(O)C1CC(C)CN1 → CC(=O)C1CC(C)CN1 + CO | reverse of the addition of methanol to the carbonyl group | 50 | -10 |
| CC1CNC(C(C)(O)O)C1 → CC(=O)C1CC(C)CN1 + O | reverse of the hydration of the carbonyl group | 36 | -17 |
| N#CCN=CCC1CC1Cl + Cl → N#CCN=CCC1CC1 + ClCl | reverse of the chlorination of a saturated carbon | 119 | 115 |
| CC(C)CC=NCC#N → N#CCN=CCC1CC1 + [H][H] | reverse of the opening of the three-membered ring with hydrogen | 159 | 126 |
| CCCCC=NCC#N → N#CCN=CCC1CC1 + [H][H] | reverse of the opening of the three-membered ring with hydrogen | 152 | 120 |
| CC1CC1 + CC=NCC#N → N#CCN=CCC1CC1 + C | reverse of the exchange of groups with methane | -10 | -1 |
| N#CCNCCC1CC1 → N#CCN=CCC1CC1 + [H][H] | reverse of the hydrogenation of the C=N bond | 93 | 55 |
| C=NCC#N + CCC1CC1 → N#CCN=CCC1CC1 + C | reverse of the exchange of groups with methane | -37 | -29 |
| NC(=O)CN=CCC1CC1 → N#CCN=CCC1CC1 + O | reverse of the addition of water to the C≡N bond | 93 | 45 |
| N#CC(Cl)N=CCC1CC1 + Cl → N#CCN=CCC1CC1 + ClCl | reverse of the chlorination of a saturated carbon | 110 | 108 |
| Clc1onc2c1CCN2 + Cl → c1onc2c1CCN2 + ClCl | reverse of the chlorination of the aromatic ring | 112 | 111 |
| ClC1CNc2nocc21 + Cl → c1onc2c1CCN2 + ClCl | reverse of the chlorination of a saturated carbon | 117 | 116 |
| ClC1Cc2conc2N1 + Cl → c1onc2c1CCN2 + ClCl | reverse of the chlorination of a saturated carbon | 138 | 136 |
| O=[N+]([O-])c1onc2c1CCN2 + O → c1onc2c1CCN2 + O[N+](=O)[O-] | reverse of the nitration of the aromatic ring with nitric acid | 97 | 92 |
| CC(Br)(CBr)C1=CCCC1F → C=C(C)C1=CCCC1F + BrBr | reverse of the addition of bromine to the C=C bond | 108 | 58 |
| C=C(C)C1=CC(Cl)CC1F + Cl → C=C(C)C1=CCCC1F + ClCl | reverse of the chlorination of a saturated carbon | 124 | 122 |
| CC1(C2=CCCC2F)CC=CCC1 → C=C(C)C1=CCCC1F + C=CC=C | reverse of the Diels-Alder reaction with 1,3-butadiene | 145 | 81 |
| CC(CBr)C1=CCCC1F → C=C(C)C1=CCCC1F + Br | reverse of the addition of hydrogen bromide to the C=C bond | 53 | 7 |
| C=C(C)C1C(O)CCC1F → C=C(C)C1=CCCC1F + O | reverse of the addition of water to the C=C bond | 16 | -31 |
| C=C(C)C1(Cl)CCCC1F → C=C(C)C1=CCCC1F + Cl | reverse of the addition of hydrogen chloride to the C=C bond | 41 | -6 |
| CC(C)(Br)C1=CCCC1F → C=C(C)C1=CCCC1F + Br | reverse of the addition of hydrogen bromide to the C=C bond | 66 | 19 |
| CC(C)(O)C1=CCCC1F → C=C(C)C1=CCCC1F + O | reverse of the addition of water to the C=C bond | 37 | -11 |
| CC(=O)NC1CC=CCC1COO → CC(=O)NC=CCOO + C=CC=C | reverse of the Diels-Alder reaction with 1,3-butadiene | 168 | 99 |
| CC(=O)O + NC=CCOO → CC(=O)NC=CCOO + O | reverse of the hydrolysis of the C(=O)-N bond | -12 | -11 |
| CC(=O)NCC(Br)COO → CC(=O)NC=CCOO + Br | reverse of the addition of hydrogen bromide to the C=C bond | 71 | 21 |
| CC=CNC(C)=O + COO → CC(=O)NC=CCOO + C | reverse of the exchange of groups with methane | -27 | -15 |
| CC(=O)NC(Br)CCOO → CC(=O)NC=CCOO + Br | reverse of the addition of hydrogen bromide to the C=C bond | 67 | 18 |
| O=C(CCl)NC=CCOO + Cl → CC(=O)NC=CCOO + ClCl | reverse of the chlorination of a saturated carbon | 106 | 104 |
| CC(=O)NCCCOO → CC(=O)NC=CCOO + [H][H] | reverse of the hydrogenation of the C=C bond | 116 | 76 |
| CC(=O)NC(O)CCOO → CC(=O)NC=CCOO + O | reverse of the addition of water to the C=C bond | 57 | 8 |
| CCC + NCC(N)=O → CCC(N)C(N)=O + C | reverse of the exchange of groups with methane | -22 | -14 |
| NC(=O)C(N)CCCl + Cl → CCC(N)C(N)=O + ClCl | reverse of the chlorination of a saturated carbon | 121 | 118 |
| CCC(N)C(=O)O + N → CCC(N)C(N)=O + O | reverse of the hydrolysis of the C(=O)-N bond | -10 | -9 |
| CC(Cl)C(N)C(N)=O + Cl → CCC(N)C(N)=O + ClCl | reverse of the chlorination of a saturated carbon | 135 | 132 |